## Tautomeric equilibria (calculated, gas phase, 298.15 K, machine-learned potential, ±0.7 kcal/mol)

tautomer A: tautomer B | ΔH (A to B) (kcal/mol) | ΔG (A to B) (kcal/mol) | B at equilibrium (%)
- OC(=Cc1ccccc1)NCc1ccccc1: O=C(Cc1ccccc1)NCc1ccccc1 | -21.5 | -21.6 | >99
- OC(Cc1ccccc1)=NCc1ccccc1: O=C(Cc1ccccc1)NCc1ccccc1 | -15.2 | -15.7 | >99